**Bond dissociation enthalpies, calculated (gas phase, 298.15 K, some bonds left out, machine-learned potential, ±2 kJ/mol)**

COC1CC1CC(C)=O:

| bond | radicals formed | bond dissociation enthalpy (kJ/mol) |
| --- | --- | --- |
| C-C | [CH2]C1CC1OC + acetyl radical, C[C]=O | 337.4 |
| C-C | COC1CC1C[C]=O + methyl radical, [CH3] | 353.8 |
| C-H | COC1CC1[CH]C(C)=O + hydrogen atom, [H] | 368.7 |
| C-C | COC1[CH]C1 + [CH2]C(C)=O | 391.1 |
| C-O | methoxy radical, C[O] + CC(=O)CC1[CH]C1 | 397.7 |
| C-H | [CH2]C(=O)CC1CC1OC + hydrogen atom, [H] | 403.0 |
| C-H | [CH2]OC1CC1CC(C)=O + hydrogen atom, [H] | 403.0 |
| C-H | CO[C]1CC1CC(C)=O + hydrogen atom, [H] | 427.6 |
| C-H | COC1C[C]1CC(C)=O + hydrogen atom, [H] | 444.7 |
| C-H | COC1[CH]C1CC(C)=O + hydrogen atom, [H] | 453.9 |

CC(=O)CC(C)CS:

| bond | radicals formed | bond dissociation enthalpy (kJ/mol) |
| --- | --- | --- |
| C-S | [CH2]C(C)CC(C)=O + sulfanyl radical, [SH] | 316.2 |
| C-C | [CH2]C(C)=O + C[CH]CS | 343.9 |
| C-C | C[CH]CC(C)=O + [CH2]S | 346.7 |
| C-C | acetyl radical, C[C]=O + [CH2]C(C)CS | 354.1 |
| C-C | methyl radical, [CH3] + CC(CS)C[C]=O | 354.6 |
| S-H | CC(=O)CC(C)C[S] + hydrogen atom, [H] | 361.5 |
| C-C | CC(=O)C[CH]CS + methyl radical, [CH3] | 370.5 |
| C-H | CC(=O)[CH]C(C)CS + hydrogen atom, [H] | 387.5 |
| C-H | CC(=O)CC(C)[CH]S + hydrogen atom, [H] | 393.6 |
| C-H | C[C](CS)CC(C)=O + hydrogen atom, [H] | 402.5 |
| C-H | [CH2]C(=O)CC(C)CS + hydrogen atom, [H] | 405.6 |
| C-H | [CH2]C(CS)CC(C)=O + hydrogen atom, [H] | 427.4 |

C=CCNS(=O)(=O)CC(=O)O:

| bond | radicals formed | bond dissociation enthalpy (kJ/mol) |
| --- | --- | --- |
| C-S | C=CCN[S](=O)=O + [CH2]C(=O)O | 285.0 |
| C-N | allyl radical, [CH2]C=C + [NH]S(=O)(=O)CC(=O)O | 324.7 |
| N-S | C=CC[NH] + O=C(O)C[S](=O)=O | 327.7 |
| C-H | C=C[CH]NS(=O)(=O)CC(=O)O + hydrogen atom, [H] | 351.7 |
| C-C | [CH2]S(=O)(=O)NCC=C + O=[C]O | 387.8 |
| C-C | vinyl radical, [CH]=C + [CH2]NS(=O)(=O)CC(=O)O | 402.0 |
| C-H | C=CCNS(=O)(=O)[CH]C(=O)O + hydrogen atom, [H] | 411.5 |
| N-H | C=CC[N]S(=O)(=O)CC(=O)O + hydrogen atom, [H] | 436.9 |
| C-H | C=[C]CNS(=O)(=O)CC(=O)O + hydrogen atom, [H] | 457.2 |
| C-O | C=CCNS(=O)(=O)C[C]=O + hydroxyl radical, [OH] | 460.0 |
| O-H | C=CCNS(=O)(=O)CC([O])=O + hydrogen atom, [H] | 466.3 |
| C-H | [CH]=CCNS(=O)(=O)CC(=O)O + hydrogen atom, [H] | 467.0 |

NC(=S)Cc1ccncc1:

| bond | radicals formed | bond dissociation enthalpy (kJ/mol) |
| --- | --- | --- |
| C-C | N[C]=S + [CH2]c1ccncc1 | 307.4 |
| C-H | NC(=S)[CH]c1ccncc1 + hydrogen atom, [H] | 355.9 |
| C-C | [CH2]C(N)=S + [c]1ccncc1 | 388.4 |
| N-H | [NH]C(=S)Cc1ccncc1 + hydrogen atom, [H] | 403.4 |
| C-N | amino radical, [NH2] + S=[C]Cc1ccncc1 | 417.5 |
| C-H | NC(=S)Cc1c[c]ncc1 + hydrogen atom, [H] | 449.0 |
| C-H | NC(=S)Cc1[c]cncc1 + hydrogen atom, [H] | 472.9 |

N#Cc1ccc(C2CN=NN2)cc1:

| bond | radicals formed | bond dissociation enthalpy (kJ/mol) |
| --- | --- | --- |
| C-H | N#Cc1ccc([C]2CN=NN2)cc1 + hydrogen atom, [H] | 330.2 |
| C-H | N#Cc1ccc(C2[CH]N=NN2)cc1 + hydrogen atom, [H] | 349.0 |
| N-H | N#Cc1ccc(C2CN=N[N]2)cc1 + hydrogen atom, [H] | 394.1 |
| C-C | N#Cc1cc[c]cc1 + [CH]1CN=NN1 | 395.5 |
| C-H | N#Cc1c[c]c(C2CN=NN2)cc1 + hydrogen atom, [H] | 474.6 |
| C-H | N#Cc1[c]cc(C2CN=NN2)cc1 + hydrogen atom, [H] | 479.2 |
| C-C | [C]#N + [c]1ccc(C2CN=NN2)cc1 | 558.2 |

COC(=O)CC=NCN(C)C:

| bond | radicals formed | bond dissociation enthalpy (kJ/mol) |
| --- | --- | --- |
| C-N | COC(=O)CC=[N] + [CH2]N(C)C | 291.3 |
| C-N | [CH2]N=CCC(=O)OC + C[N]C | 292.9 |
| C-H | COC(=O)CC=N[CH]N(C)C + hydrogen atom, [H] | 324.2 |
| C-N | C[N]CN=CCC(=O)OC + methyl radical, [CH3] | 338.4 |
| C-C | CO[C]=O + [CH2]C=NCN(C)C | 343.0 |
| C-C | [CH2]C(=O)OC + [CH]=NCN(C)C | 356.9 |
| C-O | methyl radical, [CH3] + CN(C)CN=CCC([O])=O | 369.7 |
| C-H | COC(=O)[CH]C=NCN(C)C + hydrogen atom, [H] | 371.8 |
| C-H | [CH2]N(C)CN=CCC(=O)OC + hydrogen atom, [H] | 392.0 |
| C-H | COC(=O)C[C]=NCN(C)C + hydrogen atom, [H] | 408.8 |
| C-H | [CH2]OC(=O)CC=NCN(C)C + hydrogen atom, [H] | 417.0 |
| C-O | methoxy radical, C[O] + CN(C)CN=CC[C]=O | 420.2 |